Effects of one substituent, calculated (gas phase, 298.15 K, ±0.02 eV):

**Addition of hydrogen cyanide to the carbonyl group with C#N**

substituent,molecule,product,reaction enthalpy (eV)
carboxy,O=C1C=CCC(C(=O)O)C1,N#CC1(O)C=CCC(C(=O)O)C1,-0.338
dimethylphosphino,CP(C)C1CC=CC(=O)C1,CP(C)C1CC=CC(O)(C#N)C1,-0.323
acetoxy,CC(=O)OC1CC=CC(=O)C1,CC(=O)OC1CC=CC(O)(C#N)C1,-0.320
4-chlorophenyl,O=C1C=CCC(c2ccc(Cl)cc2)C1,N#CC1(O)C=CCC(c2ccc(Cl)cc2)C1,-0.316
phenyl,O=C1C=CCC(c2ccccc2)C1,N#CC1(O)C=CCC(c2ccccc2)C1,-0.316
4-methylphenyl,Cc1ccc(C2CC=CC(=O)C2)cc1,Cc1ccc(C2CC=CC(O)(C#N)C2)cc1,-0.314
cyclobutyl,O=C1C=CCC(C2CCC2)C1,N#CC1(O)C=CCC(C2CCC2)C1,-0.314
benzyl,O=C1C=CCC(Cc2ccccc2)C1,N#CC1(O)C=CCC(Cc2ccccc2)C1,-0.313
hydroxymethyl,O=C1C=CCC(CO)C1,N#CC1(O)C=CCC(CO)C1,-0.312
methylsulfonyl,CS(=O)(=O)C1CC=CC(=O)C1,CS(=O)(=O)C1CC=CC(O)(C#N)C1,-0.312
fluoromethyl,O=C1C=CCC(CF)C1,N#CC1(O)C=CCC(CF)C1,-0.312
ethynyl,C#CC1CC=CC(=O)C1,C#CC1CC=CC(O)(C#N)C1,-0.312
2-thienyl,O=C1C=CCC(c2cccs2)C1,N#CC1(O)C=CCC(c2cccs2)C1,-0.312
isopropyl,CC(C)C1CC=CC(=O)C1,CC(C)C1CC=CC(O)(C#N)C1,-0.311
mercapto,O=C1C=CCC(S)C1,N#CC1(O)C=CCC(S)C1,-0.311
vinyl,C=CC1CC=CC(=O)C1,C=CC1CC=CC(O)(C#N)C1,-0.309
cyanomethyl,N#CCC1CC=CC(=O)C1,N#CCC1CC=CC(O)(C#N)C1,-0.307
2-hydroxyethyl,O=C1C=CCC(CCO)C1,N#CC1(O)C=CCC(CCO)C1,-0.305
dihydroxyboryl,O=C1C=CCC(B(O)O)C1,N#CC1(O)C=CCC(B(O)O)C1,-0.299
nitro,O=C1C=CCC([N+](=O)[O-])C1,N#CC1(O)C=CCC([N+](=O)[O-])C1,-0.298

**Bond dissociation enthalpy**

substituent,molecule,product,bond dissociation enthalpy (eV)
tert-butyl,CCC(Br)C(C)(C)C,C[CH]C(Br)C(C)(C)C + [H],4.105
vinyl,C=CC(Br)CC,C=CC(Br)[CH]C + [H],4.140
dimethylphosphino,CCC(Br)P(C)C,C[CH]C(Br)P(C)C + [H],4.140
H,CCCBr,C[CH]CBr + [H],4.148
4-fluorophenyl,CCC(Br)c1ccc(F)cc1,C[CH]C(Br)c1ccc(F)cc1 + [H],4.150
4-cyanophenyl,CCC(Br)c1ccc(C#N)cc1,C[CH]C(Br)c1ccc(C#N)cc1 + [H],4.150
formyl,CCC(Br)C=O,C[CH]C(Br)C=O + [H],4.151
4-(trifluoromethyl)phenyl,CCC(Br)c1ccc(C(F)(F)F)cc1,C[CH]C(Br)c1ccc(C(F)(F)F)cc1 + [H],4.152
4-nitrophenyl,CCC(Br)c1ccc([N+](=O)[O-])cc1,C[CH]C(Br)c1ccc([N+](=O)[O-])cc1 + [H],4.153
cyclopropyl,CCC(Br)C1CC1,C[CH]C(Br)C1CC1 + [H],4.163
difluoromethyl,CCC(Br)C(F)F,C[CH]C(Br)C(F)F + [H],4.187
carbamoyl,CCC(Br)C(N)=O,C[CH]C(Br)C(N)=O + [H],4.187
phenoxy,CCC(Br)Oc1ccccc1,C[CH]C(Br)Oc1ccccc1 + [H],4.192
fluoromethyl,CCC(Br)CF,C[CH]C(Br)CF + [H],4.199
cyanomethyl,CCC(Br)CC#N,C[CH]C(Br)CC#N + [H],4.202
fluoro,CCC(F)Br,C[CH]C(F)Br + [H],4.220
nitro,CCC(Br)[N+](=O)[O-],C[CH]C(Br)[N+](=O)[O-] + [H],4.222
trifluoromethoxy,CCC(Br)OC(F)(F)F,C[CH]C(Br)OC(F)(F)F + [H],4.235

**Deprotonation enthalpy**

substituent,molecule,product,deprotonation enthalpy (eV)
carboxy,O=C(O)NC(=O)NCCO,O=C(O)NC(=O)[N-]CCO,14.367
trifluoromethoxy,O=C(NCCO)NOC(F)(F)F,O=C([N-]CCO)NOC(F)(F)F,14.757
carboxymethyl,O=C(O)CNC(=O)NCCO,O=C(O)CNC(=O)[N-]CCO,14.795
chloromethyl,O=C(NCCl)NCCO,O=C([N-]CCO)NCCl,14.865
acetyl,CC(=O)NC(=O)NCCO,CC(=O)NC(=O)[N-]CCO,14.940
2-oxopropyl,CC(=O)CNC(=O)NCCO,CC(=O)CNC(=O)[N-]CCO,14.972
methoxymethyl,COCNC(=O)NCCO,COCNC(=O)[N-]CCO,15.024
H,NC(=O)NCCO,NC(=O)[N-]CCO,15.261
ethyl,CCNC(=O)NCCO,CCNC(=O)[N-]CCO,15.274